**Computed geometry (gas phase, Å, at the energy minimum)**

20
C5H9NO5
H 3.4339 0.1713 0.6326
H -1.7955 -0.2965 0.9930
O 0.1374 -0.5028 -1.1696
C 2.5424 -0.2907 0.2240
H -1.6891 0.6733 -1.8253
O 2.9302 -1.8712 1.9809
C 0.3678 0.5141 -0.5317
H -1.9472 2.4303 -1.4982
C 2.2318 -1.5233 1.0700
N 1.4763 0.6907 0.2091
H -2.7119 -0.8409 -0.4299
C -1.7404 1.4568 -1.0702
H -3.5662 -0.2216 1.0064
H 1.5429 1.5199 0.7699
O -0.4335 1.5860 -0.4735
H 2.7432 -0.6109 -0.7991
C -2.6834 -0.1165 0.3852
H 0.7259 -1.7785 -0.0659
O 1.1365 -2.2013 0.7133
O -2.7012 1.2118 -0.1210

Structure: COCOC(=O)NCC(=O)O